Calculated conformers (isolated molecules, atoms numbered as in the SMILES, hydrogens last, machine-learned potential, ±0.4 kJ/mol)

**O=C(NCCO)Nc1ccc(F)cc1**

| conformer | shape | relative energy (kJ/mol) |
| --- | --- | --- |
| 1 | O1-C2-N3-C4 4°; C2-N3-C4-C5 -71°; N3-C4-C5-O6 82°; C4-C5-O6-H20 -37°; O1-C2-N7-C8 175°; hydrogen bond O6-H···O1 1.85 Å | 0.00 |
| 2 | O1-C2-N3-C4 -151°; C2-N3-C4-C5 -100°; N3-C4-C5-O6 72°; C4-C5-O6-H20 -161°; O1-C2-N7-C8 0°; hydrogen bond N7-H···O6 1.93 Å | 1.51 |
| 3 | O1-C2-N3-C4 12°; C2-N3-C4-C5 77°; N3-C4-C5-O6 60°; C4-C5-O6-H20 -172°; O1-C2-N7-C8 0° | 2.06 |
| 4 | O1-C2-N3-C4 14°; C2-N3-C4-C5 -75°; N3-C4-C5-O6 85°; C4-C5-O6-H20 -41°; O1-C2-N7-C8 7°; hydrogen bond O6-H···O1 1.86 Å | 2.33 |
| 5 | O1-C2-N3-C4 -13°; C2-N3-C4-C5 -82°; N3-C4-C5-O6 -58°; C4-C5-O6-H20 -79°; O1-C2-N7-C8 0° | 5.48 |

**Cc1ccc([C@H]2C=C2c2ccc(C#N)cc2)cc1**

| conformer | shape | relative energy (kJ/mol) |
| --- | --- | --- |
| 1 | C4-C5-C6-C7 -33°; C7-C8-C9-C10 167° | 0.00 |
| 2 | C4-C5-C6-C7 -33°; C7-C8-C9-C10 -13° | 0.02 |
| 3 | C4-C5-C6-C7 -35°; C7-C8-C9-C10 -11° | 0.02 |
| 4 | C4-C5-C6-C7 151°; C7-C8-C9-C10 -13° | 0.05 |

**C[Si](C)(C)C[Si](C)(C)[C@H]1C[C@H]2CCCC[C@]2(OC(F)(F)F)CN1**

| conformer | shape | relative energy (kJ/mol) |
| --- | --- | --- |
| 1 | C1-Si2-C5-Si6 -76°; Si2-C5-Si6-C7 43°; C5-Si6-C9-C10 -76°; C15-C16-O17-C18 -74°; C16-O17-C18-F19 46°; Si6 on C9 equatorial; C12 on C11 equatorial; C15 on C16 equatorial; O17 on C16 axial; C10 on C11 equatorial; O17 on C16 axial; C22 on C16 equatorial | 0.00 |
| 2 | C1-Si2-C5-Si6 -86°; Si2-C5-Si6-C7 -58°; C5-Si6-C9-C10 -78°; C15-C16-O17-C18 -72°; C16-O17-C18-F19 48°; Si6 on C9 equatorial; C12 on C11 equatorial; C15 on C16 equatorial; O17 on C16 axial; C10 on C11 equatorial; O17 on C16 axial; C22 on C16 equatorial | 2.72 |
| 3 | C1-Si2-C5-Si6 74°; Si2-C5-Si6-C7 -170°; C5-Si6-C9-C10 -176°; C15-C16-O17-C18 -68°; C16-O17-C18-F19 59°; Si6 on C9 equatorial; C12 on C11 equatorial; C15 on C16 equatorial; O17 on C16 axial; C10 on C11 equatorial; O17 on C16 axial; C22 on C16 equatorial | 6.23 |

**C[Si](C)(C)C[Si](C)(C)[C@H]1C[C@@H]2CCCC[C@]2(OC(F)(F)F)CN1**

| conformer | shape | relative energy (kJ/mol) |
| --- | --- | --- |
| 1 | C1-Si2-C5-Si6 45°; Si2-C5-Si6-C7 172°; C5-Si6-C9-C10 -171°; C15-C16-O17-C18 171°; C16-O17-C18-F19 43° | 0.00 |
| 2 | C1-Si2-C5-Si6 -75°; Si2-C5-Si6-C7 -72°; C5-Si6-C9-C10 59°; C15-C16-O17-C18 171°; C16-O17-C18-F19 43° | 0.92 |
| 3 | C1-Si2-C5-Si6 -76°; Si2-C5-Si6-C7 -78°; C5-Si6-C9-C10 46°; C15-C16-O17-C18 -82°; C16-O17-C18-F19 44° | 2.95 |
| 4 | C1-Si2-C5-Si6 78°; Si2-C5-Si6-C7 -49°; C5-Si6-C9-C10 -69°; C15-C16-O17-C18 -35°; C16-O17-C18-F19 76° | 4.67 |
| 5 | C1-Si2-C5-Si6 89°; Si2-C5-Si6-C7 -178°; C5-Si6-C9-C10 -61°; C15-C16-O17-C18 171°; C16-O17-C18-F19 158° | 8.09 |